Electron affinities of radicals, calculated (isolated molecules, 298.15 K, machine-learned potential, ±0.5 kcal/mol):

radical	anion	electron affinity (kcal/mol)
[CH2]C(=O)OCC[N+](=O)[O-]	[CH2-]C(=O)OCC[N+](=O)[O-]	50.9